# Bonds broken and formed, calculated (gas phase, 298.15 K, bond dissociation enthalpies in kJ/mol, machine-learned potential, ±2 kJ/mol)

COC(=O)c1cccc(Br)n1 + C → CC(=O)c1cccc(Br)n1 + CO: ΔH 49.2 kJ/mol
  broken: C-O in COC(=O)c1cccc(Br)n1 423.1, C-H in C 438.0
  formed: C-C in CC(=O)c1cccc(Br)n1 373.8, O-H in CO 438.1